Bond strengths, computed (gas phase, 298.15 K, some bonds left out, ±2 kJ/mol)

O=C(O)C=[O+][O-]

| bond | radicals formed | bond dissociation enthalpy (kJ/mol) |
| --- | --- | --- |
| C-O | O=[C]C=[O+][O-] + [OH] | 388 |
| O-H | [O]C(=O)C=[O+][O-] + [H] | 457 |

CCS(=O)(=O)NCC(=O)OC

| bond | radicals formed | bond dissociation enthalpy (kJ/mol) |
| --- | --- | --- |
| C-C | [CH3] + [CH2]S(=O)(=O)NCC(=O)OC | 389 |
| C-S | [CH2]C + COC(=O)CN[S](=O)=O | 314 |
| N-S | CC[S](=O)=O + COC(=O)C[NH] | 312 |
| C-N | CCS([NH])(=O)=O + [CH2]C(=O)OC | 352 |
| C-C | [CH2]NS(=O)(=O)CC + CO[C]=O | 371 |
| C-O | CCS(=O)(=O)NC[C]=O + C[O] | 424 |
| C-O | CCS(=O)(=O)NCC([O])=O + [CH3] | 376 |
| C-H | [CH2]CS(=O)(=O)NCC(=O)OC + [H] | 423 |
| C-H | C[CH]S(=O)(=O)NCC(=O)OC + [H] | 415 |
| N-H | CCS(=O)(=O)[N]CC(=O)OC + [H] | 431 |
| C-H | CCS(=O)(=O)N[CH]C(=O)OC + [H] | 360 |
| C-H | [CH2]OC(=O)CNS(=O)(=O)CC + [H] | 419 |